# Tautomers, calculated (isolated molecules, 298.15 K, machine-learned potential, ±0.4 kcal/mol)

tautomer A: tautomer B | ΔH (A to B) (kcal/mol) | ΔG (A to B) (kcal/mol) | B at equilibrium (%)
CN(C)C=CCC=O: CN(C)C=CC=CO | 1.4 | 3.2 | <1